Computed deprotonation enthalpies (isolated molecules, 298.15 K, machine-learned potential, ±2 kJ/mol)

CN(C)c1cnc(CN)nc1:

ion formed,atom,deprotonation enthalpy (kJ/mol)
CN(C)c1cnc(C[NH-])nc1,N,1644.5

C#CCC=NC(=O)CC(=O)O:

ion formed,atom,deprotonation enthalpy (kJ/mol)
C#CCC=NC(=O)[CH-]C(=O)O,C,1367.3
C#CCC=NC(=O)CC(=O)[O-],O,1383.4
[C-]#CCC=NC(=O)CC(=O)O,C,1504.7